Distorted molecules, calculated positions (Å) and forces (eV/Å, ±0.009). Atoms in the order of the SMILES, hydrogens last

## C[C@H](Cc1ccccc1)OC(=O)CC(F)(F)F

Energy above the relaxed shape: 0.881 eV

atom x y z Fx Fy Fz
C1 1.504 -0.812 -1.491 -0.009 -0.016 0.022
C2 0.891 -0.422 -0.168 0.031 -0.006 0.032
C3 -0.356 0.446 -0.306 -0.007 -0.010 -0.015
C4 -1.512 -0.339 -0.863 0.002 0.024 -0.002
C5 -2.189 -1.249 -0.050 0.013 0.008 -0.024
C6 -3.238 -2.007 -0.556 -0.011 -0.009 0.023
C7 -3.627 -1.862 -1.884 -0.034 -0.017 -0.032
C8 -2.961 -0.956 -2.700 0.011 0.007 -0.010
C9 -1.910 -0.200 -2.192 0.012 -0.001 0.025
O10 1.908 0.335 0.540 -0.074 -0.053 -0.043
C11 1.782 0.379 1.868 0.373 -0.028 0.007
O12 0.944 -0.201 2.507 -0.243 -0.042 0.073
C13 2.839 1.270 2.481 -1.128 0.518 0.657
C14 2.228 2.708 2.693 10.223 -1.478 -7.094
F15 1.271 2.792 3.366 -6.890 1.057 4.790
F16 2.058 3.223 1.411 -0.872 -0.078 1.071
F17 3.307 3.462 3.151 -1.279 -0.190 0.492
H18 0.783 -1.381 -2.075 -0.003 -0.004 -0.007
H19 1.785 0.077 -2.054 0.009 0.017 -0.007
H20 2.390 -1.425 -1.337 0.001 0.007 -0.001
H21 0.657 -1.302 0.431 0.003 0.019 -0.017
H22 -0.617 0.829 0.681 0.000 0.001 0.001
H23 -0.122 1.297 -0.947 -0.003 -0.004 0.001
H24 -1.893 -1.357 0.986 0.006 -0.002 0.017
H25 -3.756 -2.705 0.086 0.000 -0.003 0.000
H26 -4.445 -2.448 -2.278 0.017 0.009 0.011
H27 -3.260 -0.834 -3.732 -0.008 -0.003 -0.007
H28 -1.395 0.507 -2.830 -0.003 -0.003 0.002
H29 3.062 0.913 3.483 0.045 -0.198 -0.006
H30 3.738 1.277 1.871 -0.182 0.477 0.042

## CS[C@H]1C=C(C=O)C1

Energy above the relaxed shape: 0.313 eV

atom x y z Fx Fy Fz
C1 -1.198 0.665 -1.921 -0.090 0.439 0.629
S2 -1.056 -1.111 -1.836 0.265 -0.154 0.076
C3 -0.039 -1.305 -0.353 -0.598 0.429 0.040
C4 1.191 -0.456 -0.178 0.677 -0.480 -1.831
C5 0.762 0.076 0.949 0.065 0.954 2.371
C6 1.371 0.991 1.912 -0.400 1.857 2.325
O7 0.807 1.386 2.982 1.704 -1.401 -3.340
C8 -0.542 -0.640 1.009 0.756 -2.174 -0.194
H9 -1.848 0.902 -2.744 -0.170 0.024 -0.401
H10 -1.644 1.087 -1.025 -0.263 -0.151 0.147
H11 -0.260 1.186 -2.028 0.433 -0.107 -0.348
H12 0.137 -2.368 -0.302 0.074 -0.368 0.165
H13 2.069 -0.332 -0.814 -0.201 -0.017 0.317
H14 2.404 1.393 1.612 -1.153 -0.459 0.521
H15 -1.385 -0.037 0.882 -1.345 0.884 -0.100
H16 -0.713 -1.392 1.812 0.246 0.725 -0.380